Isomers of C10H14O2 (computed, isolated molecules, 298.15 K, machine-learned potential, ±0.02 eV)

{"isomer": "CC(C)C[C@@H](C=O)c1ccco1", "relative_enthalpy_ev": 0.000}
{"isomer": "C#C[C@H]1CC[C@H](OC(C)=O)CC1", "relative_enthalpy_ev": 0.190}
{"isomer": "C#CC1(C(=O)OC)CCCCC1", "relative_enthalpy_ev": 0.527}
{"isomer": "C=C(C)C(=C)CO/C=C/C(C)=O", "relative_enthalpy_ev": 1.037}
{"isomer": "C=CCC(=O)/C=C/[C@@H](O)C(=C)C", "relative_enthalpy_ev": 1.049}
{"isomer": "C=CC/C=C\\[C@@H](OC=C)C(C)=O", "relative_enthalpy_ev": 1.442}
{"isomer": "C=C/C=C(\\C(=O)[C@@H]1CO1)C(C)C", "relative_enthalpy_ev": 1.586}
{"isomer": "O=C[C@@H](/C=C/[C@H]1CO1)C1CCC1", "relative_enthalpy_ev": 2.137}